Distorted molecules, calculated positions (nm) and forces (kJ/mol/nm, ±9). Atoms in the order of the SMILES, hydrogens last

## O=C(NS)NC1CCC1

Energy above the relaxed shape: 17.8 kJ/mol

atom,x (nm),y (nm),z (nm),Fx (kJ/mol/nm),Fy (kJ/mol/nm),Fz (kJ/mol/nm)
O1,-0.0512,-0.2534,-0.0374,-718,-1012,-935
C2,0.0014,-0.1912,0.0504,417,-223,854
N3,0.0376,-0.2550,0.1707,-133,129,-422
S4,0.1225,-0.1893,0.2976,-1104,268,719
N5,0.0311,-0.0618,0.0433,24,1444,-829
C6,-0.0145,0.0242,-0.0652,67,-1805,-522
C7,-0.1373,0.1108,-0.0475,-1131,287,347
C8,-0.0682,0.2148,-0.1384,-389,453,452
C9,0.0643,0.1498,-0.1049,1391,-591,920
H10,0.0225,-0.3539,0.1681,-13,-232,-10
H11,0.2448,-0.1981,0.2543,1175,-148,-495
H12,0.0680,-0.0193,0.1240,382,511,899
H13,-0.0308,-0.0458,-0.1496,215,547,271
H14,-0.2361,0.0709,-0.0787,640,174,228
H15,-0.1436,0.1456,0.0567,-33,28,-313
H16,-0.0935,0.1975,-0.2411,-195,49,-542
H17,-0.0812,0.3196,-0.1122,3,-34,-148
H18,0.1106,0.1914,-0.0130,-314,26,-446
H19,0.1442,0.1379,-0.1786,-285,131,-29

Bond to hydrogen, length, relaxed length, force on H away from its neighbour:
N3–H10 0.1001 0.1005 231
S4–H11 0.1300 0.1347 1280
N5–H12 0.0984 0.1008 1101
C6–H13 0.1109 0.1087 -583
C7–H14 0.1110 0.1087 -696
C7–H15 0.1100 0.1091 -286
C8–H16 0.1072 0.1089 557
C8–H17 0.1088 0.1085 -69
C9–H18 0.1110 0.1091 -491
C9–H19 0.1093 0.1086 -203

## COC[C@H]1CC[C@@H]([S@](C)=O)C1=O

Energy above the relaxed shape: 148.6 kJ/mol

atom,x (nm),y (nm),z (nm),Fx (kJ/mol/nm),Fy (kJ/mol/nm),Fz (kJ/mol/nm)
C1,0.3307,0.1468,0.0791,2331,-3893,2371
O2,0.2670,0.0339,0.0107,2857,1984,941
C3,0.1402,0.0724,-0.0191,-2171,-3054,1761
C4,0.0811,-0.0544,-0.0855,662,2248,-3693
C5,0.0823,-0.1771,-0.0077,-600,-1023,1258
C6,-0.0502,-0.1628,0.0712,1558,-2589,4469
C7,-0.1516,-0.0967,-0.0095,2808,3425,-686
S8,-0.2407,0.0203,0.0868,-2324,-292,1070
C9,-0.3491,0.0925,-0.0349,-1028,-2311,-125
O10,-0.1577,0.1312,0.1325,1287,691,120
C11,-0.0674,-0.0267,-0.1219,1788,-1383,2471
O12,-0.1066,0.0359,-0.2131,-987,1139,-1745
H13,0.2828,0.1636,0.1768,-183,99,-439
H14,0.3427,0.2339,0.0261,-347,1827,-1629
H15,0.4406,0.1142,0.1071,-2067,348,-660
H16,0.1324,0.1532,-0.0824,-96,1859,-1482
H17,0.0854,0.0921,0.0755,-21,257,-437
H18,0.1379,-0.0630,-0.1852,-739,51,1299
H19,0.1726,-0.1974,0.0530,-653,431,-147
H20,0.0699,-0.2623,-0.0718,93,-457,-568
H21,-0.0236,-0.1054,0.1679,-650,-490,-1428
H22,-0.0849,-0.2655,0.1131,443,1574,-769
H23,-0.2126,-0.1582,-0.0577,-2954,-2551,-1683
H24,-0.2914,0.1356,-0.1111,659,980,-827
H25,-0.4148,0.1575,0.0202,-71,359,-2
H26,-0.4085,0.0092,-0.0827,404,773,563

Bond to hydrogen, length, relaxed length, force on H away from its neighbour:
C1–H13 0.1101 0.1094 -295
C1–H14 0.1027 0.1094 2350
C1–H15 0.1180 0.1084 -2178
C3–H16 0.1029 0.1095 2378
C3–H17 0.1111 0.1097 -316
C4–H18 0.1151 0.1088 -1494
C5–H19 0.1107 0.1087 -692
C5–H20 0.1073 0.1091 691
C6–H21 0.1156 0.1092 -1588
C6–H22 0.1162 0.1088 -1800
C7–H23 0.0991 0.1091 4219
C9–H24 0.1048 0.1086 1367
C9–H25 0.1076 0.1088 259
C9–H26 0.1129 0.1089 -1021

## CN(/C=C\c1ccncc1)C[SiH3]

Energy above the relaxed shape: 201.0 kJ/mol

atom,x (nm),y (nm),z (nm),Fx (kJ/mol/nm),Fy (kJ/mol/nm),Fz (kJ/mol/nm)
C1,0.2390,-0.1883,0.1009,2891,443,834
N2,0.1208,-0.1191,0.0676,1452,-1927,-4071
C3,0.0835,-0.0348,0.1577,-7111,5492,377
C4,-0.0362,0.0533,0.1476,3515,-2198,485
C5,-0.1390,0.0550,0.0411,2928,-906,3213
C6,-0.2018,0.1687,0.0170,-2829,6155,-2352
C7,-0.3058,0.1787,-0.0814,438,-3094,1144
N8,-0.3552,0.0638,-0.1420,1182,956,266
C9,-0.2905,-0.0520,-0.1144,1812,4014,3137
C10,-0.1833,-0.0580,-0.0148,-3775,-112,-4137
C11,0.1202,-0.0817,-0.0791,891,235,2569
Si12,0.1881,0.0837,-0.1120,344,2676,101
H13,0.2493,-0.2817,0.0479,-4,-214,-170
H14,0.3401,-0.1259,0.0874,-1908,-1000,-76
H15,0.2342,-0.2063,0.2079,178,-417,29
H16,0.1285,-0.0278,0.2504,1220,-151,1513
H17,-0.0436,0.1247,0.2304,-94,-243,-466
H18,-0.1736,0.2724,0.0588,-102,-1977,-282
H19,-0.3605,0.2692,-0.0989,25,262,-158
H20,-0.3303,-0.1327,-0.1600,-890,-2611,-1214
H21,-0.1514,-0.1514,0.0067,1336,-2533,831
H22,0.1830,-0.1461,-0.1325,804,-1387,-460
H23,0.0267,-0.0868,-0.1206,-2349,-314,-872
H24,0.0885,0.1964,-0.0962,318,-534,-28
H25,0.2344,0.0952,-0.2516,-1,-288,-84
H26,0.3048,0.1196,-0.0249,-271,-327,-130

Bond to hydrogen, length, relaxed length, force on H away from its neighbour:
C1–H13 0.1079 0.1089 268
C1–H14 0.1196 0.1096 -2127
C1–H15 0.1086 0.1088 90
C3–H16 0.1033 0.1084 1879
C4–H17 0.1096 0.1082 -504
C6–H18 0.1153 0.1082 -1905
C7–H19 0.1072 0.1083 234
C9–H20 0.1009 0.1083 2989
C10–H21 0.1010 0.1082 2941
C11–H22 0.1046 0.1092 1571
C11–H23 0.1024 0.1091 2513
Si12–H24 0.1512 0.1472 -610
Si12–H25 0.1475 0.1478 57
Si12–H26 0.1500 0.1478 -365

## C=C(C)C[C@H](Br)N(C)C

Energy above the relaxed shape: 122.7 kJ/mol

atom,x (nm),y (nm),z (nm),Fx (kJ/mol/nm),Fy (kJ/mol/nm),Fz (kJ/mol/nm)
C1,-0.0065,0.1597,0.2134,-4316,1309,12220
C2,0.0322,0.1480,0.1032,5748,-1667,-16014
C3,0.1832,0.1540,0.0535,-1090,74,1317
C4,-0.0587,0.1267,-0.0261,-58,146,1568
C5,-0.0244,0.0052,-0.1105,177,125,302
Br6,-0.1716,0.0004,-0.2589,16,21,12
N7,-0.0130,-0.1152,-0.0428,-4,-54,-16
C8,-0.1249,-0.1531,0.0418,20,8,7
C9,0.0349,-0.2253,-0.1244,-28,2,3
H10,0.0617,0.1770,0.2955,-100,10,203
H11,-0.1121,0.1546,0.2366,-46,27,228
H12,0.2181,0.0591,0.0127,-263,-35,105
H13,0.2432,0.1776,0.1411,293,23,-46
H14,0.2009,0.2306,-0.0223,-308,19,98
H15,-0.1608,0.1191,0.0109,-180,-35,-205
H16,-0.0555,0.2131,-0.0926,150,49,220
H17,0.0627,0.0212,-0.1731,-12,-13,0
H18,-0.1451,-0.0751,0.1146,-12,-5,-7
H19,-0.2150,-0.1719,-0.0175,-4,1,0
H20,-0.0983,-0.2438,0.0957,3,-2,-4
H21,0.0624,-0.3083,-0.0598,11,-1,2
H22,0.1228,-0.1936,-0.1803,-6,-2,1
H23,-0.0415,-0.2587,-0.1955,11,0,3

Bond to hydrogen, length, relaxed length, force on H away from its neighbour:
C1–H10 0.1081 0.1081 93
C1–H11 0.1082 0.1082 92
C3–H12 0.1090 0.1090 -93
C3–H13 0.1088 0.1088 130
C3–H14 0.1092 0.1092 -105
C4–H15 0.1089 0.1089 102
C4–H16 0.1091 0.1091 -91
C5–H17 0.1084 0.1084 -12
C8–H18 0.1086 0.1086 -6
C8–H19 0.1095 0.1095 3
C8–H20 0.1088 0.1088 0
C9–H21 0.1087 0.1087 5
C9–H22 0.1089 0.1089 -6
C9–H23 0.1096 0.1096 -10

## O=[N+]([O-])c1ccc(-c2ccc(C(F)(F)F)o2)cc1

Energy above the relaxed shape: 36.9 kJ/mol

atom,x (nm),y (nm),z (nm),Fx (kJ/mol/nm),Fy (kJ/mol/nm),Fz (kJ/mol/nm)
O1,-0.5062,-0.1408,-0.1230,-22,17,-9
N2,-0.4422,-0.0383,-0.1412,-23,-125,29
O3,-0.4849,0.0619,-0.1966,6,37,-7
C4,-0.3036,-0.0354,-0.0932,-403,-103,-102
C5,-0.2523,-0.1479,-0.0302,-7,17,-4
C6,-0.1214,-0.1446,0.0148,114,-411,199
C7,-0.0428,-0.0303,-0.0031,31,-2090,847
C8,0.0945,-0.0285,0.0448,-31,214,-102
C9,0.1726,-0.1203,0.1086,-6,19,-1
C10,0.2996,-0.0587,0.1292,-44,-5,-20
C11,0.2885,0.0654,0.0762,6,27,-3
C12,0.3845,0.1783,0.0651,17,17,-23
F13,0.3399,0.2879,0.1269,-3,-2,11
F14,0.4074,0.2121,-0.0621,-4,-14,14
F15,0.5009,0.1442,0.1204,-11,-6,1
O16,0.1653,0.0863,0.0244,-1,-27,6
C17,-0.1034,0.0726,-0.0655,3793,5299,-763
C18,-0.2284,0.0793,-0.1123,-2183,-808,-447
H19,-0.3146,-0.2350,-0.0174,3,1,-2
H20,-0.0801,-0.2315,0.0640,-49,-36,-1
H21,0.1437,-0.2197,0.1377,-6,-19,5
H22,0.3867,-0.1002,0.1765,12,-9,6
H23,-0.0371,0.1699,-0.0807,-1367,-2028,318
H24,-0.2725,0.1644,-0.1618,181,34,48

Bond to hydrogen, length, relaxed length, force on H away from its neighbour:
C5–H19 0.1078 0.1078 -3
C6–H20 0.1081 0.1081 10
C9–H21 0.1075 0.1075 21
C10–H22 0.1075 0.1075 16
C17–H23 0.1187 0.1079 -2466
C18–H24 0.1079 0.1079 -69

## C=CC[C@H]1C=CCCC1

Energy above the relaxed shape: 188.6 kJ/mol

atom,x (nm),y (nm),z (nm),Fx (kJ/mol/nm),Fy (kJ/mol/nm),Fz (kJ/mol/nm)
C1,-0.2132,-0.2510,0.1135,11,0,-5
C2,-0.0877,-0.2108,0.1327,-30,-18,-20
C3,0.0073,-0.1726,0.0238,0,-11,-14
C4,0.0549,-0.0271,0.0344,-40,9,-102
C5,0.1624,0.0000,-0.0671,804,-658,124
C6,0.1692,0.1110,-0.1411,-66,-2634,209
C7,0.0559,0.1965,-0.1269,4279,8011,-1248
C8,-0.0094,0.2136,0.0006,-1605,-1638,1257
C9,-0.0607,0.0713,0.0183,-786,-412,1171
H10,-0.2774,-0.2773,0.1964,-3,2,2
H11,-0.2548,-0.2589,0.0139,6,-2,6
H12,-0.0496,-0.2037,0.2342,6,8,18
H13,0.0950,-0.2380,0.0278,-7,13,1
H14,-0.0397,-0.1880,-0.0737,4,4,17
H15,0.0981,-0.0141,0.1345,4,5,-24
H16,0.2376,-0.0771,-0.0805,121,24,242
H17,0.2485,0.1208,-0.2143,-319,318,-20
H18,0.1268,0.3196,-0.1300,-1468,-2397,-143
H19,0.0056,0.2263,-0.2144,-1174,-444,-998
H20,0.0537,0.2396,0.0859,262,-6,-356
H21,-0.0922,0.2844,-0.0011,95,-7,-206
H22,-0.1279,0.0642,0.1038,-72,-219,57
H23,-0.1186,0.0425,-0.0702,-20,52,34

Bond to hydrogen, length, relaxed length, force on H away from its neighbour:
C1–H10 0.1081 0.1081 3
C1–H11 0.1082 0.1082 -8
C2–H12 0.1086 0.1086 19
C3–H13 0.1095 0.1095 -13
C3–H14 0.1093 0.1093 -17
C4–H15 0.1098 0.1098 -20
C5–H16 0.1085 0.1085 37
C6–H17 0.1084 0.1084 -191
C7–H18 0.1421 0.1092 -2806
C7–H19 0.1052 0.1095 1265
C8–H20 0.1092 0.1092 -128
C8–H21 0.1090 0.1090 -74
C9–H22 0.1090 0.1090 103
C9–H23 0.1096 0.1096 -31